Geometry and vibrations of C=C[C@@H]1N[C@H]2[C@@H](C(C)C)CCC[C@@]2(N(C)[C@H]2C[C@@H]2C(=C)N)S1, C18H31N3S, calculated (gas phase, Å, at the energy minimum)

Frequencies (harmonic, cm-1): 27, 32, 54, 62, 63, 75, 91, 95, 135, 142, 183, 186, 200, 212, 215, 228, 250, 260, 269, 302, 310, 314, 329, 346, 367, 381, 395, 413, 422, 438, 446, 458, 492, 498, 508, 529, 546, 587, 612, 626, 656, 666, 698, 727, 781, 790, 795, 807, 815, 846, 870, 883, 904, 921, 928, 931, 945, 956, 958, 970, 977, 989, 1003, 1007, 1015, 1034, 1042, 1076, 1077, 1080, 1085, 1097, 1106, 1118, 1128, 1132, 1137, 1146, 1163, 1173, 1184, 1198, 1212, 1222, 1240, 1250, 1258, 1288, 1295, 1301, 1319, 1330, 1336, 1352, 1357, 1361, 1377, 1381, 1382, 1388, 1399, 1408, 1415, 1423, 1433, 1436, 1449, 1454, 1466, 1485, 1487, 1493, 1501, 1503, 1504, 1511, 1512, 1520, 1523, 1657, 1686, 1704, 2986, 3002, 3004, 3023, 3029, 3029, 3032, 3038, 3056, 3068, 3076, 3084, 3093, 3094, 3096, 3100, 3108, 3113, 3129, 3132, 3142, 3150, 3150, 3164, 3166, 3242, 3243, 3262, 3497, 3552, 3656
Zero-point energy: 296.0 kcal/mol
Entropy at 298.15 K (vibrations below 60 cm^-1 counted as 60): 664.0 J/(mol K)
Rotational constants (GHz): 0.386, 0.194, 0.161

53
C18H31N3S
C 0.45 1.97 -3.90
C -0.58 1.14 -3.76
C -0.60 -0.17 -3.01
N -1.57 -0.16 -1.90
C -0.94 0.50 -0.76
C -1.86 0.62 0.45
C -3.12 1.45 0.13
C -2.78 2.79 -0.54
C -3.94 1.73 1.39
C -2.20 -0.75 1.03
C -0.95 -1.56 1.33
C -0.10 -1.72 0.07
C 0.31 -0.36 -0.49
N 1.26 0.31 0.38
C 1.56 1.69 0.02
C 2.47 -0.45 0.58
C 3.36 -0.06 1.71
C 2.61 -1.35 1.79
C 3.27 -2.67 1.66
C 4.58 -2.84 1.41
N 2.37 -3.74 1.70
S 0.98 -0.63 -2.23
H 1.41 1.74 -3.47
H 0.34 2.89 -4.46
H -1.53 1.38 -4.23
H -0.88 -0.97 -3.69
H -2.39 0.37 -2.19
H -0.59 1.50 -1.04
H -1.29 1.17 1.21
H -3.74 0.87 -0.55
H -2.10 3.37 0.10
H -3.68 3.38 -0.69
H -2.30 2.66 -1.51
H -3.34 2.26 2.13
H -4.31 0.82 1.85
H -4.80 2.35 1.15
H -2.82 -1.30 0.31
H -2.79 -0.63 1.94
H -0.37 -1.05 2.11
H -1.22 -2.54 1.72
H -0.71 -2.21 -0.69
H 0.77 -2.34 0.24
H 0.72 2.34 0.23
H 1.83 1.79 -1.04
H 2.40 2.03 0.62
H 2.97 -0.82 -0.31
H 3.02 0.73 2.36
H 4.43 -0.09 1.55
H 1.76 -1.34 2.46
H 5.25 -2.00 1.33
H 5.00 -3.83 1.27
H 1.60 -3.61 2.34
H 2.80 -4.64 1.84